## Calculated geometry (gas phase, Å, at the energy minimum)

### CN(C)C(F)(F)COC(=O)c1c(OC(F)(F)F)ccc(Cl)c1N, C12H12ClF5N2O3

Rotational constants (GHz): 0.301, 0.182, 0.129

35
C12H12ClF5N2O3
H -1.2856 4.1406 -0.7959
C 0.1031 -2.1165 2.6750
Cl 1.6189 -3.2962 -3.6947
O 1.6114 1.1875 -0.6469
C -2.9993 2.1034 -0.4528
F 0.0417 -3.4061 3.0275
H -3.4843 3.0383 -0.1545
H 1.7221 -0.8592 -3.5942
H 0.1725 3.1189 -0.8464
F 0.1407 -1.3966 3.7811
H 1.2978 -4.2699 1.0391
O 0.4724 0.5044 1.1594
C 1.4153 -1.4837 -1.6960
C 0.2112 1.8568 1.5147
N -1.5605 2.1186 -0.1937
C 1.4037 -3.8435 -1.0734
H 1.4627 -4.8767 -1.3813
H 0.9029 2.5332 1.0250
H 1.6941 0.3912 -2.4003
F -1.0118 -1.8416 2.0125
C 1.4602 -2.8531 -2.0281
C -1.2319 2.1886 1.1726
H -3.1390 1.9658 -1.5221
F -2.0317 1.3461 1.8657
C 1.3011 -3.5113 0.2735
C 1.1524 0.2908 0.0293
H -3.4664 1.2751 0.0674
C 1.2628 -1.1455 -0.3275
C -0.9006 3.1378 -1.0049
H -1.0838 2.9027 -2.0505
F -1.4663 3.4412 1.7177
H 0.3145 1.9218 2.5938
C 1.2231 -2.1787 0.6196
O 1.2195 -1.8386 1.9683
N 1.4573 -0.5457 -2.6788

### CC(C)(C)COC(=O)Oc1cc(C=O)cs1, C11H14O4S

Rotational constants (GHz): 1.303, 0.175, 0.164

30
C11H14O4S
H -4.6567 -1.5278 1.6095
H 6.8073 1.1728 -1.8227
H -0.9854 -1.6678 1.1519
H -4.4950 0.6898 0.3973
C -2.8743 -0.6988 0.7180
C 2.4821 1.0926 -0.7207
C 3.3637 0.5839 -1.6152
C -3.5917 -1.4605 1.8304
H -4.1168 -1.4783 -0.8680
C -1.4033 -0.6626 1.0914
O 5.8380 -0.0466 -3.1016
H -3.4783 -0.9547 2.7901
O 1.2315 -0.2483 1.2221
H -3.2036 -2.4751 1.9298
H -2.6741 -2.4453 -0.5529
O 1.1248 0.8953 -0.7405
H 3.1049 -0.0971 -2.4096
C 0.6084 0.1804 0.2953
H -3.2989 1.2539 1.5656
H 5.6119 2.4306 0.0888
C 5.8628 0.7077 -2.1544
O -0.6884 0.0684 0.0723
C -3.4290 0.7199 0.6229
C 4.6808 1.0741 -1.3700
H -2.5374 -0.9091 -1.4154
C 4.7389 1.9365 -0.3061
S 3.2129 2.1701 0.4176
C -3.0585 -1.4258 -0.6113
H -2.9296 1.2846 -0.1625
H -1.2472 -0.1630 2.0478

### NCCC(=O)OCCCl, C5H10ClNO2

Rotational constants (GHz): 3.940, 0.510, 0.478

19
C5H10ClNO2
Cl 2.5646 1.3698 -2.8723
C 0.0570 0.6542 -2.1027
O 0.5749 0.0032 -0.9413
H -2.2122 -0.5637 1.8563
C 1.0608 0.4746 -3.2066
O -1.1816 0.7982 0.2045
C 0.4827 -0.5306 1.3457
H 1.3290 -0.5708 -3.3246
H -0.1194 1.7064 -1.8897
H 1.4816 -0.1095 1.4711
H 0.6068 -1.5816 1.0843
H 0.2167 -0.8635 3.4281
C -0.3374 -0.3977 2.6141
H 0.6600 0.8583 -4.1401
C -0.1553 0.1652 0.1759
N -1.6087 -1.1008 2.4658
H -0.4522 0.6634 2.8573
H -2.0765 -1.1680 3.3588
H -0.8906 0.1928 -2.3846

### C=C[C@@H](O/C=C/C(F)(F)F)c1ccc(C#N)cc1, C13H10F3NO

Rotational constants (GHz): 0.483, 0.255, 0.188

28
C13H10F3NO
F 0.7673 4.2605 1.6176
C 1.8889 -1.5896 -3.8065
C -1.0817 -0.2713 0.9122
F 2.1039 3.0298 2.7772
C 0.4963 0.9540 2.1876
C 1.4773 3.1212 1.5992
C 0.6160 1.9488 1.3062
F 2.4215 3.2826 0.6604
H -4.0591 -2.0177 1.3022
H 0.1299 1.9687 0.3442
C 1.6145 -1.6734 -1.3730
H -3.8083 -0.2371 0.8802
C -0.7130 -0.1639 -1.5699
H -1.6226 0.6679 0.7649
H 1.2572 -1.6633 0.7399
H -1.6294 -2.3323 1.4372
C -0.0102 -0.4891 -2.7200
C 1.1571 -1.2478 -2.6210
N 2.4759 -1.8677 -4.7653
H 2.5212 -2.2566 -1.3069
C -3.3777 -1.1997 1.1226
C -0.2634 -0.5869 -0.3215
H -0.3542 -0.1593 -3.6892
C -2.0604 -1.3685 1.1940
H -1.6196 0.4227 -1.6447
C 0.9024 -1.3431 -0.2294
H 1.0280 0.9657 3.1270
O -0.2574 -0.1548 2.0749

### C=C[C@@H](O/C=C\C(F)(F)F)c1ccc(C#N)cc1, C13H10F3NO

Rotational constants (GHz): 0.659, 0.223, 0.186

28
C13H10F3NO
H 1.9992 1.1419 -0.1691
C 1.3189 0.5271 0.4332
C 1.4447 -3.5871 -0.6387
C 0.8196 1.3136 2.7674
C -4.0853 1.8424 -0.9100
H 1.8128 -0.3486 -1.8340
C -1.7258 2.4671 -0.7189
H -0.1641 1.6670 2.4914
C 1.6449 -2.4341 -1.5611
O 1.6190 -0.8501 0.1686
F 1.3783 -4.7312 -1.3303
H -0.8590 -1.0917 0.5340
H 2.6120 0.3861 2.1851
C -0.1012 0.8571 0.0538
F 0.3062 -3.4894 0.0669
H -3.2038 -0.5129 -0.0317
C 1.6328 0.7391 1.8856
C 1.6923 -1.1714 -1.1380
N -5.1790 2.1153 -1.1755
C -2.7296 1.5075 -0.5804
C -2.4192 0.2230 -0.1293
F 2.4347 -3.7214 0.2520
C -1.1077 -0.0977 0.1893
H -1.9746 3.4560 -1.0747
C -0.4162 2.1336 -0.4053
H 1.7562 -2.6573 -2.6083
H 1.1272 1.4435 3.7942
H 0.3668 2.8725 -0.5161

### C=CC/C=N/CSC, C6H11NS

Rotational constants (GHz): 6.204, 0.551, 0.536

19
C6H11NS
C 0.4045 -2.4444 1.2983
N 0.1415 0.6774 -0.1231
H -1.4382 -0.3864 0.6801
S -0.9928 2.7582 -1.4075
C 0.6728 3.1410 -1.9751
C -0.2320 -3.5519 1.6750
H -0.9598 -4.0257 1.0296
H 1.2535 2.2286 -2.0728
H 1.1126 -1.5962 -0.5435
H -0.4910 -2.3462 -0.6287
C -0.4485 -0.3963 0.2069
H 0.5764 3.6187 -2.9466
C 0.1749 -1.7422 -0.0084
H 1.1271 -1.9888 1.9659
H 1.1642 3.8259 -1.2869
C -0.5721 1.9133 0.1283
H 0.0652 2.5685 0.7216
H -1.5199 1.7617 0.6559
H -0.0382 -4.0153 2.6311